Conformers, computed (isolated molecules, atoms numbered as in the SMILES, hydrogens last, from a machine-learned potential, ±0.1 kcal/mol)

O[N@@]1C[C@H]1C(F)F:

conformer: shape, relative energy (kcal/mol)
1: H8-O1-N2-C3 166°; C3-C4-C5-F6 151°, 0.00
2: H8-O1-N2-C3 152°; C3-C4-C5-F6 -4°, 1.42
3: H8-O1-N2-C3 176°; C3-C4-C5-F6 133°, 3.13

FC(F)CS:

1: F1-C2-C4-S5 176°; C2-C4-S5-H9 63°, 0.00
2: F1-C2-C4-S5 67°; C2-C4-S5-H9 79°, 1.36
3: F1-C2-C4-S5 -60°; C2-C4-S5-H9 64°, 1.49
4: F1-C2-C4-S5 -60°; C2-C4-S5-H9 177°, 3.58

FC/C=C/C=C/c1cccs1:

1: F1-C2-C3-C4 121°; C3-C4-C5-C6 -179°; C5-C6-C7-C8 -180°, 0.00
2: F1-C2-C3-C4 121°; C3-C4-C5-C6 -179°; C5-C6-C7-C8 2°, 1.09
3: F1-C2-C3-C4 -119°; C3-C4-C5-C6 31°; C5-C6-C7-C8 -174°, 3.08
4: F1-C2-C3-C4 0°; C3-C4-C5-C6 31°; C5-C6-C7-C8 10°, 4.43

FC/C=C/C=C\c1cccs1:

1: F1-C2-C3-C4 121°; C3-C4-C5-C6 174°; C5-C6-C7-C8 -35°, 0.00
2: F1-C2-C3-C4 -2°; C3-C4-C5-C6 -173°; C5-C6-C7-C8 33°, 0.17
3: F1-C2-C3-C4 2°; C3-C4-C5-C6 -56°; C5-C6-C7-C8 180°, 3.18
4: F1-C2-C3-C4 119°; C3-C4-C5-C6 56°; C5-C6-C7-C8 178°, 3.62
5: F1-C2-C3-C4 2°; C3-C4-C5-C6 49°; C5-C6-C7-C8 34°, 4.45

FC/C=C\C=C\c1cccs1:

1: F1-C2-C3-C4 128°; C3-C4-C5-C6 179°; C5-C6-C7-C8 180°, 0.00
2: F1-C2-C3-C4 0°; C3-C4-C5-C6 180°; C5-C6-C7-C8 180°, 0.94
3: F1-C2-C3-C4 133°; C3-C4-C5-C6 179°; C5-C6-C7-C8 -2°, 1.19
4: F1-C2-C3-C4 -143°; C3-C4-C5-C6 -36°; C5-C6-C7-C8 175°, 2.41
5: F1-C2-C3-C4 141°; C3-C4-C5-C6 37°; C5-C6-C7-C8 15°, 3.48

C[C@@](OCCO)(C(N)=O)c1nc(/C=N/O)no1:

1: C1-C2-O3-C4 -179°; C2-O3-C4-C5 -142°; O3-C4-C5-O6 73°; C4-C5-O6-H25 -32°; C1-C2-C7-N8 89°; hydrogen bond O6-H···O9 1.96 Å; hydrogen bond N8-H···N11 2.00 Å, 0.00
2: C1-C2-O3-C4 127°; C2-O3-C4-C5 108°; O3-C4-C5-O6 -63°; C4-C5-O6-H25 78°; C1-C2-C7-N8 164°; hydrogen bond O6-H···N11 1.93 Å; hydrogen bond N8-H···O6 1.95 Å, 2.79
3: C1-C2-O3-C4 46°; C2-O3-C4-C5 148°; O3-C4-C5-O6 -74°; C4-C5-O6-H25 24°; C1-C2-C7-N8 61°; hydrogen bond O6-H···O9 2.00 Å; hydrogen bond N8-H···N11 2.17 Å, 3.17
4: C1-C2-O3-C4 51°; C2-O3-C4-C5 157°; O3-C4-C5-O6 -68°; C4-C5-O6-H25 162°; C1-C2-C7-N8 -141°; hydrogen bond N8-H···O6 2.11 Å, 3.85
5: C1-C2-O3-C4 -65°; C2-O3-C4-C5 111°; O3-C4-C5-O6 56°; C4-C5-O6-H25 -54°; C1-C2-C7-N8 -140°, 4.02